Reaction enthalpies from bond strengths, calculated (isolated molecules, 298.15 K, bond dissociation enthalpies in kJ/mol, machine-learned potential, ±2 kJ/mol)

C=C(C)C1C=C1CN + water, O → C=C(C)C1C=C1O + methylamine, CN; broken C-C in C=C(C)C1C=C1CN 376.5, O-H in water, O 496.4; formed C-O in C=C(C)C1C=C1O 423.5, C-H in methylamine, CN 387.8; ΔH 872.9 - 811.3 = 61.6 kJ/mol

C=CC1=CC1C=C + chloromethane, CCl → methane, C + C=CC1=CC1(Cl)C=C; broken H-C in C=CC1=CC1C=C 362.8, C-Cl in chloromethane, CCl 349.7; formed H-C in methane, C 438.0, C-Cl in C=CC1=CC1(Cl)C=C 308.0; ΔH 712.5 - 746.0 = -33.5 kJ/mol

C=CC1C=C1 + hydrogen peroxide, OO → water, O + C=C(O)C1C=C1; broken H-C in C=CC1C=C1 455.6, O-O in hydrogen peroxide, OO 209.5; formed H-O in water, O 496.4, C-O in C=C(O)C1C=C1 457.9; ΔH 665.1 - 954.3 = -289.2 kJ/mol